## Electron affinities of radicals (calculated, isolated molecules, 298.15 K, from a machine-learned potential, ±0.5 kcal/mol)

radical: anion; electron affinity (kcal/mol)
- [CH2]S(=O)(=O)c1cccc(CN)c1: [CH2-]S(=O)(=O)c1cccc(CN)c1; 55.7
- CS(=O)(=O)c1cccc(C[NH])c1: CS(=O)(=O)c1cccc(C[NH-])c1; 33.0
- COC1CCCC1[S]: COC1CCCC1[S-]; 51.9
- C=C=CCC[O]: C=C=CCC[O-]; 47.5
- [CH2]C(=O)Oc1ccc(C=C)s1: C=Cc1ccc(OC([CH2-])=O)s1; 55.6
- CCc1cccc([N]CNC(C)=O)c1: CCc1cccc([N-]CNC(C)=O)c1; 45.9
- CCc1cccc(NC[N]C(C)=O)c1: CCc1cccc(NC[N-]C(C)=O)c1; 69.9
- [CH2]C(=O)NCNc1cccc(CC)c1: [CH2-]C(=O)NCNc1cccc(CC)c1; 43.1
- Cc1nc(C([O])=O)co1: Cc1nc(C(=O)[O-])co1; 82.7
- N#CN1CCOC([S])C1: N#CN1CCOC([S-])C1; 64.1
- [CH2]S(=O)c1ccc(C#N)cc1: [CH2-]S(=O)c1ccc(C#N)cc1; 56.3